# Geometry and vibrations (computed, isolated molecules, Å, at the energy minimum)

## CS(=O)(=O)N1C[C@@H](C(=O)O)CC1=O, C6H9NO5S

22
C6H9NO5S
H 0.96 -2.65 0.20
S 0.20 2.02 1.16
N 0.66 0.60 0.43
H -0.27 -0.73 1.77
O -0.13 1.64 2.50
C 0.96 0.49 -0.92
H -1.00 2.59 -0.75
O -1.85 -1.21 -0.14
O 1.19 3.01 0.91
H -1.98 1.62 0.41
H 2.33 -1.14 -1.11
O -1.05 -2.99 -1.24
C -1.26 2.44 0.29
H 0.93 -1.26 -2.18
C 0.52 -1.69 -0.04
H 1.50 -0.85 1.71
O 0.97 1.39 -1.72
C 1.25 -0.98 -1.18
C -0.92 -1.91 -0.44
H -1.98 -3.04 -1.49
H -1.63 3.36 0.73
C 0.60 -0.70 1.12

Vibrational wavenumbers, cm⁻¹: 34, 44, 59, 99, 152, 184, 228, 251, 290, 296, 303, 319, 384, 448, 514, 523, 560, 582, 607, 622, 694, 755, 784, 795, 847, 926, 968, 980, 997, 1001, 1053, 1074, 1167, 1182, 1190, 1208, 1230, 1263, 1268, 1315, 1328, 1360, 1401, 1420, 1429, 1460, 1474, 1478, 1523, 1803, 1812, 3062, 3074, 3075, 3121, 3149, 3153, 3172, 3179, 3767
Zero-point energy: 433 kJ/mol
Entropy at 298.15 K (vibrations below 60 cm^-1 counted as 60): 466.0 J/(mol K)
Rotational constants (GHz): 1.354, 0.525, 0.477

## CC(=O)[C@@H]1CCC[C@@H](Cc2ccccn2)C1, C14H19NO

35
C14H19NO
C 1.82 0.95 2.58
C 2.15 2.27 2.84
H 2.52 0.15 2.79
H -0.91 1.83 -0.91
O -2.10 0.00 -2.96
H 3.12 2.53 3.25
C 0.00 2.87 2.01
H -1.54 -2.71 0.86
C -1.39 -2.60 -1.30
H -0.59 -1.08 2.47
H -0.89 -2.21 -3.36
C -0.81 -2.41 0.10
H 0.07 -3.06 0.23
H 0.96 0.48 -0.56
C -0.42 -2.13 -2.38
H 0.20 2.06 -2.26
H 1.51 -1.19 -0.65
H -0.75 3.61 1.76
C 1.22 3.26 2.54
H 1.43 4.30 2.72
C 0.57 0.65 2.04
N -0.33 1.60 1.75
H 1.03 -1.43 1.89
C -1.06 0.32 -2.41
C 0.17 -0.77 1.74
H 0.47 -2.77 -2.38
C 0.04 -0.69 -2.14
C -0.39 -0.96 0.34
C -0.81 1.75 -1.99
H -2.32 -2.04 -1.38
H -1.55 2.39 -2.47
C 0.63 -0.54 -0.73
H -1.63 -3.65 -1.46
H 0.83 -0.44 -2.86
H -1.27 -0.32 0.24

Vibrational wavenumbers, cm⁻¹: 21, 42, 53, 70, 110, 149, 193, 206, 234, 271, 299, 326, 335, 388, 409, 428, 446, 458, 500, 546, 579, 615, 639, 684, 740, 756, 765, 815, 841, 859, 868, 880, 904, 939, 957, 968, 984, 1004, 1010, 1012, 1016, 1063, 1070, 1078, 1093, 1119, 1130, 1138, 1164, 1168, 1188, 1196, 1230, 1246, 1262, 1274, 1292, 1308, 1322, 1336, 1345, 1364, 1379, 1384, 1392, 1394, 1408, 1412, 1468, 1474, 1480, 1482, 1487, 1492, 1502, 1508, 1511, 1619, 1640, 1761, 3000, 3001, 3014, 3024, 3029, 3032, 3033, 3044, 3062, 3072, 3084, 3091, 3104, 3106, 3156, 3168, 3185, 3199, 3212
Zero-point energy: 802 kJ/mol
Entropy at 298.15 K (vibrations below 60 cm^-1 counted as 60): 504.6 J/(mol K)
Rotational constants (GHz): 0.973, 0.335, 0.280

## C/C(=N/c1ccco1)c1cnnc2c1CC2, C12H11N3O

27
C12H11N3O
H 1.24 0.95 4.20
H -2.85 -1.51 1.51
C 0.04 -1.51 -2.14
N -0.86 -2.49 -2.16
C -1.01 -0.40 -0.42
C -1.93 -1.44 -0.49
C -2.80 -0.90 0.62
C 1.44 0.91 0.93
C 1.43 1.65 2.07
N -1.90 -2.47 -1.31
H 1.51 2.72 2.11
O 1.35 -0.42 1.23
C 1.43 1.15 -2.75
N 1.60 1.31 -0.38
C 1.29 0.73 3.15
H 0.83 -1.64 -2.88
H 0.53 1.37 -3.33
C 1.26 -0.51 2.59
C -1.77 0.29 0.70
H -1.22 0.36 1.64
H 2.06 2.03 -2.69
H 1.21 -1.50 2.99
H 1.96 0.36 -3.29
C 1.07 0.70 -1.37
C 0.06 -0.39 -1.28
H -2.17 1.27 0.44
H -3.81 -0.61 0.32

Vibrational wavenumbers, cm⁻¹: 42, 58, 78, 115, 150, 151, 171, 195, 236, 279, 295, 370, 426, 445, 485, 511, 553, 605, 624, 646, 678, 691, 739, 750, 762, 778, 818, 861, 880, 896, 905, 932, 936, 980, 998, 1028, 1042, 1044, 1052, 1092, 1105, 1154, 1181, 1193, 1206, 1214, 1224, 1244, 1258, 1266, 1319, 1388, 1408, 1417, 1446, 1459, 1479, 1481, 1489, 1530, 1600, 1616, 1648, 1675, 3041, 3075, 3084, 3105, 3129, 3145, 3162, 3182, 3261, 3276, 3291
Zero-point energy: 551 kJ/mol
Entropy at 298.15 K (vibrations below 60 cm^-1 counted as 60): 479.0 J/(mol K)
Rotational constants (GHz): 0.818, 0.502, 0.373

## C/C(=N\c1ccco1)c1cnnc2c1CC2, C12H11N3O

27
C12H11N3O
H -3.18 1.52 0.25
C -2.06 -0.31 0.75
O 2.73 1.27 -1.05
C -0.84 -0.78 0.32
H -0.70 1.82 0.55
C 0.33 0.03 -0.07
N -3.00 -2.54 1.00
C 2.52 -0.09 -0.92
C 0.23 1.53 0.06
H 0.10 -2.69 -0.05
N 1.35 -0.63 -0.49
C 4.60 0.23 -1.71
H -4.96 -0.14 0.79
H 0.26 1.99 -0.93
H -4.39 -0.19 2.47
C 3.65 -0.76 -1.32
H -2.63 1.47 1.93
C -3.06 -1.24 1.06
C -0.81 -2.20 0.27
H 1.07 1.92 0.62
C 3.99 1.43 -1.53
H 3.75 -1.83 -1.32
N -1.80 -3.03 0.58
H 5.60 0.07 -2.08
C -4.08 -0.18 1.43
C -2.96 0.87 1.09
H 4.30 2.44 -1.70

Vibrational wavenumbers, cm⁻¹: 17, 28, 81, 94, 140, 152, 195, 215, 229, 247, 324, 349, 412, 473, 488, 502, 592, 596, 612, 660, 685, 694, 748, 751, 759, 770, 830, 862, 889, 895, 908, 925, 959, 964, 1007, 1023, 1035, 1040, 1043, 1091, 1107, 1144, 1181, 1185, 1198, 1209, 1235, 1242, 1255, 1284, 1345, 1387, 1408, 1419, 1432, 1463, 1482, 1487, 1493, 1523, 1602, 1610, 1644, 1652, 3062, 3071, 3084, 3125, 3130, 3145, 3170, 3211, 3263, 3276, 3289
Zero-point energy: 551 kJ/mol
Entropy at 298.15 K (vibrations below 60 cm^-1 counted as 60): 481.5 J/(mol K)
Rotational constants (GHz): 1.541, 0.264, 0.227

## C#C[C@@H]1C[C@@H]1/C=C/c1ccccc1, C13H12

25
C13H12
H 0.66 -1.65 -0.89
H 1.77 3.60 1.70
H 3.43 2.39 -2.06
C -1.27 -0.93 -0.28
H 2.35 1.84 3.37
C 0.87 1.57 1.73
C 2.24 1.53 2.34
C -0.41 -1.74 -1.02
C -2.28 -2.84 -2.08
C -0.80 0.09 0.66
H -1.56 0.52 1.31
C -2.65 -1.11 -0.45
H -4.22 -2.16 -1.46
C 3.00 2.45 -1.09
H -3.33 -0.49 0.13
C 1.93 2.60 1.32
C 0.46 0.54 0.77
H 0.08 1.96 2.35
H 1.24 0.15 0.12
H -0.22 -3.30 -2.48
H 2.90 0.74 2.01
C 2.52 2.53 0.02
C -0.90 -2.68 -1.91
H -2.66 -3.57 -2.78
C -3.15 -2.05 -1.34

Vibrational wavenumbers, cm⁻¹: 17, 52, 83, 90, 158, 192, 254, 284, 292, 369, 408, 462, 499, 530, 600, 605, 618, 628, 662, 702, 762, 771, 816, 847, 853, 857, 897, 928, 955, 984, 986, 998, 1004, 1017, 1050, 1068, 1100, 1123, 1130, 1172, 1180, 1201, 1216, 1243, 1288, 1326, 1338, 1360, 1381, 1418, 1484, 1493, 1533, 1626, 1651, 1706, 2175, 3139, 3149, 3162, 3171, 3172, 3181, 3181, 3190, 3198, 3208, 3246, 3464
Zero-point energy: 538 kJ/mol
Entropy at 298.15 K (vibrations below 60 cm^-1 counted as 60): 451.8 J/(mol K)
Rotational constants (GHz): 1.890, 0.351, 0.319